Geometry (calculated, isolated molecules, Å, at the energy minimum)

27
C9H13F2N3
C -0.089 -1.350 2.379
H 2.296 1.336 -0.397
H -1.848 -0.051 0.733
N 0.756 1.470 -2.043
H 3.617 1.302 1.819
C 0.943 0.030 0.548
F -1.853 2.015 -2.872
H -0.666 1.836 -0.570
H 0.949 0.783 -2.764
H 0.557 2.339 -2.523
H -0.745 -0.798 3.059
H -1.793 -2.424 1.589
C 2.700 0.769 1.633
C 0.959 -0.446 1.828
H 0.368 -2.149 2.962
H -0.301 -2.677 0.698
H -1.983 -1.275 -0.530
F -1.402 -0.113 -3.089
N 2.063 0.021 2.505
N 2.071 0.806 0.429
C -0.900 -1.923 1.216
H 0.292 -0.961 -1.226
C -1.305 -0.844 0.208
H -2.549 0.624 -1.639
C -0.417 1.045 -1.282
C -1.633 0.868 -2.172
C -0.087 -0.231 -0.500

Structure: N[C@@H](C(F)F)[C@@H]1CCCc2nc[nH]c21